## Computed reaction enthalpies from bond strengths (isolated molecules, 298.15 K, bond dissociation enthalpies in kJ/mol, ±2 kJ/mol)

CC(=O)OCCS(C)=O + N (ammonia) -> CC(=O)OCN + CS(C)=O (dimethyl sulfoxide): ΔH 20 kJ/mol
  broken: C-C in CC(=O)OCCS(C)=O 374, N-H in N (ammonia) 449
  formed: C-N in CC(=O)OCN 378, C-H in CS(C)=O (dimethyl sulfoxide) 425